# Geometry of CS(=O)(=O)C/N=C\CC(=O)O, C5H9NO4S (computed, gas phase, Å, at the energy minimum)

20
C5H9NO4S
C 2.500 -0.837 0.796
S 1.478 0.590 0.894
O 0.281 0.228 1.614
O 2.248 1.706 1.346
C 1.006 0.906 -0.802
N 0.421 -0.267 -1.405
C -0.840 -0.443 -1.352
C -1.910 0.405 -0.718
C -2.782 -0.487 0.161
O -3.844 -0.908 -0.203
O -2.270 -0.804 1.352
H 2.755 -1.091 1.823
H 3.392 -0.589 0.229
H 1.937 -1.637 0.324
H 1.922 1.171 -1.326
H 0.369 1.791 -0.731
H -1.207 -1.347 -1.835
H -1.504 1.227 -0.135
H -2.560 0.792 -1.502
H -1.390 -0.407 1.475

Rotational constants (GHz): 1.972, 0.573, 0.516